**Isomers, calculated (isolated molecules, 298.15 K)**

**C5H4N2O3 (±1.9 kJ/mol)**

isomer: ΔH relative to the lowest isomer listed (kJ/mol)
O=Cc1ncc(C(=O)O)[nH]1: 0.0
NC(=O)c1cc(C=O)on1: 166.7
NC(=O)c1cc(C=O)no1: 168.3
C=Cc1cc([N+](=O)[O-])on1: 536.2
C=Cc1cc([N+](=O)[O-])no1: 528.5

**C6H11NO (±0.8 kJ/mol)**

C1N[C@H]2CC[C@@H]2CO1: 39.5
C1N[C@H]2CC[C@H]2CO1: 0.0